# Computed vibrations (gas phase, harmonic)

## C=CC[C@@H](CN)C1CC1, C8H15N

Harmonic vibrations (cm^-1): 57, 72, 76, 134, 163, 221, 239, 276, 311, 389, 403, 468, 592, 646, 777, 820, 834, 848, 888, 909, 935, 939, 969, 972, 1008, 1023, 1047, 1056, 1074, 1100, 1140, 1149, 1183, 1204, 1223, 1233, 1253, 1283, 1321, 1332, 1347, 1380, 1424, 1437, 1455, 1473, 1489, 1508, 1518, 1660, 1692, 2987, 3004, 3029, 3084, 3092, 3130, 3138, 3143, 3143, 3153, 3224, 3233, 3237, 3510, 3594
Zero-point energy: 572.1 kJ/mol
Entropy at 298.15 K (vibrations below 60 cm^-1 counted as 60): 420.5 J/(mol K)
Rotational constants (GHz): 2.542, 1.006, 0.801

## C=CC[C@@H](CN)CC#N, C7H12N2

Harmonic vibrations (cm^-1): 58, 66, 89, 139, 166, 220, 246, 269, 334, 370, 386, 427, 544, 579, 658, 820, 844, 883, 913, 940, 949, 970, 999, 1025, 1047, 1071, 1127, 1156, 1211, 1231, 1259, 1286, 1322, 1342, 1347, 1388, 1399, 1426, 1459, 1473, 1495, 1510, 1663, 1693, 2294, 3019, 3025, 3040, 3063, 3076, 3088, 3114, 3136, 3144, 3234, 3514, 3602
Zero-point energy: 479.4 kJ/mol
Entropy at 298.15 K (vibrations below 60 cm^-1 counted as 60): 418.9 J/(mol K)
Rotational constants (GHz): 3.366, 0.855, 0.758

## C=CC[C@@H](CN)CCC, C8H17N

Harmonic vibrations (cm^-1): 46, 64, 76, 86, 174, 183, 205, 243, 275, 299, 338, 369, 416, 490, 551, 648, 738, 810, 842, 872, 903, 917, 932, 939, 978, 1015, 1025, 1061, 1078, 1090, 1114, 1159, 1182, 1202, 1247, 1277, 1292, 1324, 1324, 1338, 1365, 1377, 1400, 1405, 1413, 1417, 1459, 1490, 1492, 1500, 1504, 1508, 1516, 1664, 1694, 2989, 3019, 3024, 3031, 3033, 3039, 3056, 3068, 3077, 3081, 3108, 3114, 3134, 3143, 3233, 3498, 3584
Zero-point energy: 631.4 kJ/mol
Entropy at 298.15 K (vibrations below 60 cm^-1 counted as 60): 441.5 J/(mol K)
Rotational constants (GHz): 1.602, 1.159, 0.741

## C=CC[C@@H](CN)CCCl, C7H14ClN

Harmonic vibrations (cm^-1): 39, 76, 85, 105, 114, 194, 246, 258, 305, 321, 366, 428, 495, 592, 645, 689, 777, 845, 876, 911, 934, 941, 955, 1013, 1021, 1036, 1050, 1094, 1117, 1164, 1189, 1202, 1238, 1281, 1306, 1312, 1328, 1338, 1354, 1400, 1412, 1428, 1458, 1474, 1491, 1497, 1530, 1661, 1695, 2984, 3010, 3034, 3042, 3061, 3077, 3092, 3102, 3136, 3144, 3159, 3234, 3509, 3592
Zero-point energy: 535.1 kJ/mol
Entropy at 298.15 K (vibrations below 60 cm^-1 counted as 60): 435.6 J/(mol K)
Rotational constants (GHz): 1.556, 0.816, 0.617

## C=CC[C@@H](CN)COC(C)=O, C8H15NO2

Harmonic vibrations (cm^-1): 41, 46, 66, 68, 92, 129, 169, 202, 246, 282, 295, 311, 341, 418, 438, 515, 578, 607, 652, 662, 827, 854, 878, 898, 938, 949, 963, 991, 1020, 1030, 1050, 1072, 1073, 1090, 1145, 1170, 1227, 1255, 1278, 1286, 1309, 1327, 1344, 1378, 1399, 1407, 1419, 1433, 1454, 1480, 1488, 1488, 1505, 1510, 1668, 1694, 1787, 2987, 3022, 3025, 3067, 3078, 3087, 3096, 3133, 3138, 3142, 3145, 3183, 3235, 3508, 3598
Zero-point energy: 596.3 kJ/mol
Entropy at 298.15 K (vibrations below 60 cm^-1 counted as 60): 474.8 J/(mol K)
Rotational constants (GHz): 2.548, 0.537, 0.490

## C=CC[C@@H](CN)CS, C6H13NS

Harmonic vibrations (cm^-1): 49, 78, 95, 158, 188, 209, 228, 265, 304, 361, 415, 487, 522, 646, 685, 771, 849, 854, 904, 935, 941, 970, 1012, 1026, 1068, 1083, 1121, 1158, 1184, 1231, 1265, 1267, 1317, 1323, 1340, 1373, 1386, 1433, 1457, 1477, 1489, 1517, 1664, 1693, 2699, 2984, 3020, 3024, 3074, 3075, 3082, 3125, 3135, 3145, 3235, 3503, 3587
Zero-point energy: 481.4 kJ/mol
Entropy at 298.15 K (vibrations below 60 cm^-1 counted as 60): 416.6 J/(mol K)
Rotational constants (GHz): 2.064, 1.167, 0.836